**Vibrations (computed, isolated molecules, harmonic)**

**C=C[C@@H](CCO)OC(=O)CC#N, C8H11NO3**

Frequencies (harmonic, cm-1): 23, 62, 68, 97, 106, 120, 170, 209, 226, 277, 339, 342, 378, 391, 431, 507, 520, 558, 597, 680, 735, 800, 905, 926, 937, 959, 962, 976, 1008, 1018, 1068, 1104, 1126, 1184, 1220, 1233, 1243, 1268, 1319, 1330, 1359, 1394, 1402, 1409, 1433, 1452, 1468, 1474, 1516, 1698, 1794, 2315, 3018, 3040, 3078, 3093, 3101, 3112, 3124, 3149, 3165, 3244, 3783
Zero-point energy: 485 kJ/mol
Entropy at 298.15 K (vibrations below 60 cm^-1 counted as 60): 474.2 J/(mol K)
Rotational constants (GHz): 1.310, 0.566, 0.447

**CCNC(=S)Nc1cccs1, C7H10N2S2**

Frequencies (harmonic, cm-1): 27, 42, 70, 93, 106, 212, 266, 282, 322, 351, 417, 454, 502, 513, 576, 580, 628, 648, 716, 743, 763, 776, 812, 863, 871, 923, 955, 1054, 1095, 1102, 1117, 1169, 1198, 1239, 1272, 1344, 1356, 1394, 1403, 1419, 1474, 1481, 1498, 1511, 1525, 1579, 1585, 3042, 3066, 3112, 3126, 3138, 3216, 3229, 3253, 3590, 3615
Zero-point energy: 435 kJ/mol
Entropy at 298.15 K (vibrations below 60 cm^-1 counted as 60): 450.4 J/(mol K)
Rotational constants (GHz): 1.531, 0.475, 0.414

**COC(=O)[C@@H]1CCC[C@@H](C2CC2)N1, C10H17NO2**

Frequencies (harmonic, cm-1): 33, 55, 88, 122, 145, 156, 164, 212, 272, 285, 306, 327, 367, 440, 456, 477, 529, 622, 653, 770, 779, 792, 825, 834, 861, 879, 910, 930, 942, 956, 996, 1012, 1048, 1056, 1076, 1082, 1099, 1112, 1139, 1158, 1182, 1186, 1202, 1216, 1221, 1225, 1243, 1268, 1301, 1316, 1327, 1360, 1369, 1380, 1390, 1401, 1433, 1474, 1478, 1479, 1490, 1496, 1498, 1504, 1508, 1517, 1792, 2909, 3024, 3028, 3043, 3047, 3066, 3081, 3092, 3114, 3137, 3142, 3149, 3161, 3180, 3224, 3237, 3532
Zero-point energy: 696 kJ/mol
Entropy at 298.15 K (vibrations below 60 cm^-1 counted as 60): 469.7 J/(mol K)
Rotational constants (GHz): 1.487, 0.459, 0.386

**COC(=O)[C@@H]1CCC[C@H](C2CC2)N1, C10H17NO2**

Frequencies (harmonic, cm-1): 33, 64, 100, 117, 126, 157, 180, 191, 262, 278, 317, 326, 386, 424, 452, 477, 521, 548, 649, 775, 786, 800, 837, 850, 855, 883, 908, 932, 940, 978, 998, 1008, 1048, 1056, 1076, 1080, 1120, 1138, 1152, 1170, 1186, 1196, 1203, 1207, 1221, 1221, 1254, 1265, 1291, 1310, 1333, 1345, 1367, 1380, 1385, 1401, 1442, 1473, 1476, 1480, 1488, 1493, 1496, 1501, 1508, 1520, 1792, 2885, 2886, 3018, 3034, 3049, 3066, 3081, 3088, 3114, 3139, 3144, 3149, 3164, 3180, 3227, 3240, 3528
Zero-point energy: 695 kJ/mol
Entropy at 298.15 K (vibrations below 60 cm^-1 counted as 60): 470.8 J/(mol K)
Rotational constants (GHz): 1.560, 0.430, 0.349